# Geometry and vibrations (computed, isolated molecules, Å, at the energy minimum)

## Sc1ccc2cc[nH]c2c1, C8H7NS

Vibrational wavenumbers, cm⁻¹: 85, 116, 222, 230, 297, 368, 398, 426, 432, 586, 604, 616, 699, 727, 769, 787, 816, 860, 870, 910, 922, 945, 961, 1087, 1091, 1115, 1151, 1230, 1259, 1302, 1345, 1371, 1433, 1491, 1520, 1548, 1613, 1665, 2709, 3184, 3188, 3200, 3253, 3272, 3693
Zero-point energy: 337 kJ/mol
Entropy at 298.15 K (vibrations below 60 cm^-1 counted as 60): 378.6 J/(mol K)
Rotational constants (GHz): 3.320, 0.729, 0.599

17
Sc1ccc2cc[nH]c2c1 C8H7NS
S 1.695 3.178 -0.605
C -1.410 0.558 -0.560
C -0.653 1.702 -0.716
C 0.712 1.725 -0.362
H -0.107 -3.656 0.999
C -0.181 -2.632 0.680
H -2.458 0.561 -0.824
H -1.104 2.598 -1.120
H 2.382 0.623 0.426
H -2.250 -2.323 0.076
C 0.571 -0.563 0.260
C -1.256 -1.934 0.208
N 0.923 -1.809 0.714
C 1.340 0.595 0.135
H 1.839 -2.081 1.014
C -0.800 -0.605 -0.069
H 0.755 4.062 -0.257

## N#CCC(=O)CCC(=O)C(=O)O, C7H7NO4

Vibrational wavenumbers, cm⁻¹: 22, 39, 46, 72, 114, 118, 188, 244, 290, 347, 358, 383, 421, 446, 508, 538, 628, 670, 685, 713, 768, 784, 860, 952, 977, 994, 1046, 1094, 1151, 1197, 1225, 1238, 1270, 1305, 1381, 1405, 1433, 1441, 1449, 1453, 1767, 1788, 1845, 2301, 3054, 3061, 3066, 3095, 3114, 3135, 3678
Zero-point energy: 360 kJ/mol
Entropy at 298.15 K (vibrations below 60 cm^-1 counted as 60): 463.0 J/(mol K)
Rotational constants (GHz): 2.508, 0.410, 0.399

19
N#CCC(=O)CCC(=O)C(=O)O C7H7NO4
H -0.344 2.000 -0.485
O -0.669 -1.786 0.159
C 0.737 0.794 0.876
H -0.867 0.220 -2.129
C -0.348 0.958 -0.159
C -0.298 -1.409 -0.932
O 0.359 -2.179 -3.111
C 0.514 1.442 2.242
O 1.741 0.156 0.679
H -1.315 0.796 0.322
C 0.021 -2.467 -1.998
N -0.875 3.653 2.098
H -0.413 -3.646 -0.631
C -0.147 0.024 -1.332
C -0.261 2.678 2.184
H 1.482 1.620 2.704
O -0.130 -3.713 -1.557
H -0.025 0.716 2.855
H 0.838 0.143 -1.784

## CSC/N=C/CC(F)(F)F, C5H8F3NS

Vibrational wavenumbers, cm⁻¹: 26, 56, 68, 81, 104, 159, 206, 268, 298, 340, 375, 454, 502, 542, 590, 668, 726, 772, 844, 874, 917, 979, 990, 1012, 1057, 1093, 1172, 1191, 1239, 1281, 1302, 1312, 1357, 1374, 1415, 1469, 1472, 1480, 1495, 1722, 3012, 3038, 3050, 3072, 3096, 3141, 3149, 3158
Zero-point energy: 347 kJ/mol
Entropy at 298.15 K (vibrations below 60 cm^-1 counted as 60): 448.4 J/(mol K)
Rotational constants (GHz): 3.261, 0.370, 0.362

18
CSC/N=C/CC(F)(F)F C5H8F3NS
C 1.873 -0.496 -0.513
H -1.819 1.514 0.677
C -1.357 0.578 0.988
N -0.365 0.206 -0.002
S -2.638 -0.680 1.135
H 2.153 -1.529 -0.300
F 4.074 -0.104 -1.226
C 3.127 0.328 -0.388
H -3.822 0.485 -0.610
C 0.800 -0.047 0.429
H -0.936 0.701 1.991
H 1.514 -0.429 -1.537
H -2.648 -0.683 -1.270
F 2.908 1.617 -0.661
H -4.173 -1.252 -0.562
H 1.060 0.027 1.489
C -3.386 -0.505 -0.494
F 3.635 0.268 0.852